**Bond dissociation enthalpy by substituent (calculated, isolated molecules, 298.15 K, machine-learned potential, ±2 kJ/mol)**

substituent	molecule	product	bond dissociation enthalpy (kJ/mol)
H	C=CCCOC(C)=O	[CH2]CC=C + CC([O])=O	374
ethynyl	C#CCC(=O)OCCC=C	C#CCC([O])=O + [CH2]CC=C	378
methoxy	C=CCCOC(=O)COC	[CH2]CC=C + COCC([O])=O	380
acetyl	C=CCCOC(=O)CC(C)=O	[CH2]CC=C + CC(=O)CC([O])=O	380
oxiranyl	C=CCCOC(=O)CC1CO1	[CH2]CC=C + [O]C(=O)CC1CO1	381
phenyl	C=CCCOC(=O)Cc1ccccc1	[CH2]CC=C + [O]C(=O)Cc1ccccc1	381
carbamoyl	C=CCCOC(=O)CC(N)=O	[CH2]CC=C + NC(=O)CC([O])=O	387

substituent	molecule	product	bond dissociation enthalpy (kJ/mol)
cyano	N#CCOC(=O)C(N)C(=O)O	[CH2]C#N + NC(C([O])=O)C(=O)O	326
mercapto	NC(C(=O)O)C(=O)OCS	NC(C([O])=O)C(=O)O + [CH2]S	351
nitro	NC(C(=O)O)C(=O)OC[N+](=O)[O-]	NC(C([O])=O)C(=O)O + [CH2][N+](=O)[O-]	371
trifluoromethyl	NC(C(=O)O)C(=O)OCC(F)(F)F	NC(C([O])=O)C(=O)O + [CH2]C(F)(F)F	372
carbamoyl	NC(=O)COC(=O)C(N)C(=O)O	[CH2]C(N)=O + NC(C([O])=O)C(=O)O	379
methyl	CCOC(=O)C(N)C(=O)O	[CH2]C + NC(C([O])=O)C(=O)O	384
methoxy	COCOC(=O)C(N)C(=O)O	[CH2]OC + NC(C([O])=O)C(=O)O	386
isopropyl	CC(C)COC(=O)C(N)C(=O)O	[CH2]C(C)C + NC(C([O])=O)C(=O)O	388
acetoxy	CC(=O)OCOC(=O)C(N)C(=O)O	[CH2]OC(C)=O + NC(C([O])=O)C(=O)O	388
ethyl	CCCOC(=O)C(N)C(=O)O	[CH2]CC + NC(C([O])=O)C(=O)O	388
hydroxy	NC(C(=O)O)C(=O)OCO	NC(C([O])=O)C(=O)O + [CH2]O	396
fluoro	NC(C(=O)O)C(=O)OCF	NC(C([O])=O)C(=O)O + [CH2]F	398

substituent	molecule	product	bond dissociation enthalpy (kJ/mol)
trimethylsilyl	CC(=O)OC(O)(C#N)C[Si](C)(C)C	CC(=O)O[C](C#N)C[Si](C)(C)C + [OH]	381
methylthio	CSCC(O)(C#N)OC(C)=O	CSC[C](C#N)OC(C)=O + [OH]	383
4-pyridyl	CC(=O)OC(O)(C#N)Cc1ccncc1	CC(=O)O[C](C#N)Cc1ccncc1 + [OH]	390
cyclobutyl	CC(=O)OC(O)(C#N)CC1CCC1	CC(=O)O[C](C#N)CC1CCC1 + [OH]	392
propargyl	C#CCCC(O)(C#N)OC(C)=O	C#CCC[C](C#N)OC(C)=O + [OH]	394
H	CC(=O)OC(C)(O)C#N	C[C](C#N)OC(C)=O + [OH]	394
4-chlorophenyl	CC(=O)OC(O)(C#N)Cc1ccc(Cl)cc1	CC(=O)O[C](C#N)Cc1ccc(Cl)cc1 + [OH]	396